Tautomeric equilibria (calculated, isolated molecules, 298.15 K, ±0.4 kcal/mol):

tautomer A,tautomer B,ΔH (A to B) (kcal/mol),ΔG (A to B) (kcal/mol)
CS(=O)(=O)c1nc(C(=N)O)cs1,CS(=O)(=O)c1nc(C(N)=O)cs1,-12.8,-13.1
OC=CC(C[SiH3])CCO,O=CCC(C[SiH3])CCO,-10.1,-10.7
CCC1C=C(O)N(C=O)C1,CCC1CC(=O)N(C=O)C1,-20.1,-20.6
O=NCC1(S)CC1,ON=CC1(S)CC1,-15.8,-15.6